# Conformers, computed (gas phase, atoms numbered as in the SMILES, hydrogens last, ±0.1 kcal/mol)

## C#CO/N=C/[C@H]1CCC[C@H]2S[C@H](OCC)C[C@H]2O1

{"conformer": "1", "shape": "C2-O3-N4-C5 178°; N4-C5-C6-C7 110°; S11-C12-O13-C14 70°; C12-O13-C14-C15 179°", "delta_e_kcal_per_mol": 0.00}
{"conformer": "2", "shape": "C2-O3-N4-C5 -179°; N4-C5-C6-C7 112°; S11-C12-O13-C14 70°; C12-O13-C14-C15 -178°", "delta_e_kcal_per_mol": 0.00}
{"conformer": "3", "shape": "C2-O3-N4-C5 179°; N4-C5-C6-C7 13°; S11-C12-O13-C14 69°; C12-O13-C14-C15 179°", "delta_e_kcal_per_mol": 0.53}
{"conformer": "4", "shape": "C2-O3-N4-C5 -179°; N4-C5-C6-C7 112°; S11-C12-O13-C14 68°; C12-O13-C14-C15 76°", "delta_e_kcal_per_mol": 1.32}

## C#CO/N=C/[C@H]1CCC[C@@H]2S[C@H](OCC)C[C@H]2O1

{"conformer": "1", "shape": "C2-O3-N4-C5 177°; N4-C5-C6-C7 14°; S11-C12-O13-C14 68°; C12-O13-C14-C15 178°", "delta_e_kcal_per_mol": 0.00}
{"conformer": "2", "shape": "C2-O3-N4-C5 -177°; N4-C5-C6-C7 108°; S11-C12-O13-C14 70°; C12-O13-C14-C15 -180°", "delta_e_kcal_per_mol": 1.14}
{"conformer": "3", "shape": "C2-O3-N4-C5 179°; N4-C5-C6-C7 16°; S11-C12-O13-C14 67°; C12-O13-C14-C15 75°", "delta_e_kcal_per_mol": 1.33}
{"conformer": "4", "shape": "C2-O3-N4-C5 -179°; N4-C5-C6-C7 112°; S11-C12-O13-C14 90°; C12-O13-C14-C15 -70°", "delta_e_kcal_per_mol": 2.84}

## C#CO/N=C/[C@H]1CCCC[C@H]1C(=O)Oc1cccnc1

{"conformer": "1", "shape": "C2-O3-N4-C5 176°; N4-C5-C6-C7 -133°; C10-C11-C12-O13 -17°; C11-C12-O14-C15 -174°; C12-O14-C15-C16 57°; C5 on C6 axial; C12 on C11 equatorial", "delta_e_kcal_per_mol": 0.00}
{"conformer": "2", "shape": "C2-O3-N4-C5 171°; N4-C5-C6-C7 -133°; C10-C11-C12-O13 -18°; C11-C12-O14-C15 -176°; C12-O14-C15-C16 -123°; C5 on C6 axial; C12 on C11 equatorial", "delta_e_kcal_per_mol": 0.91}
{"conformer": "3", "shape": "C2-O3-N4-C5 -179°; N4-C5-C6-C7 127°; C10-C11-C12-O13 118°; C11-C12-O14-C15 180°; C12-O14-C15-C16 -91°; C5 on C6 equatorial; C12 on C11 axial", "delta_e_kcal_per_mol": 1.29}
{"conformer": "4", "shape": "C2-O3-N4-C5 -176°; N4-C5-C6-C7 -129°; C10-C11-C12-O13 -82°; C11-C12-O14-C15 173°; C12-O14-C15-C16 -61°; C5 on C6 equatorial; C12 on C11 axial", "delta_e_kcal_per_mol": 1.30}
{"conformer": "5", "shape": "C2-O3-N4-C5 -179°; N4-C5-C6-C7 126°; C10-C11-C12-O13 114°; C11-C12-O14-C15 179°; C12-O14-C15-C16 -114°; C5 on C6 equatorial; C12 on C11 axial", "delta_e_kcal_per_mol": 1.33}

## C#CO/N=C\[C@H]1CCCC[C@H]1C(=O)Oc1cccnc1

{"conformer": "1", "shape": "C2-O3-N4-C5 -180°; N4-C5-C6-C7 159°; C10-C11-C12-O13 123°; C11-C12-O14-C15 -180°; C12-O14-C15-C16 61°; C5 on C6 equatorial; C12 on C11 axial", "delta_e_kcal_per_mol": 0.00}
{"conformer": "2", "shape": "C2-O3-N4-C5 -179°; N4-C5-C6-C7 158°; C10-C11-C12-O13 125°; C11-C12-O14-C15 -178°; C12-O14-C15-C16 -107°; C5 on C6 equatorial; C12 on C11 axial", "delta_e_kcal_per_mol": 0.51}
{"conformer": "3", "shape": "C2-O3-N4-C5 -179°; N4-C5-C6-C7 159°; C10-C11-C12-O13 -21°; C11-C12-O14-C15 177°; C12-O14-C15-C16 56°; C5 on C6 equatorial; C12 on C11 axial", "delta_e_kcal_per_mol": 1.65}
{"conformer": "4", "shape": "C2-O3-N4-C5 -178°; N4-C5-C6-C7 137°; C10-C11-C12-O13 -141°; C11-C12-O14-C15 178°; C12-O14-C15-C16 -57°; C5 on C6 axial; C12 on C11 equatorial", "delta_e_kcal_per_mol": 1.77}